Calculated bonds broken and formed (gas phase, 298.15 K, bond dissociation enthalpies in kcal/mol, machine-learned potential, ±0.5 kcal/mol):

C#CCCC(O)=CC + C -> C#CCCC + CC=CO: ΔH 7.7 kcal/mol
  broken: C-C in C#CCCC(O)=CC 103.0, C-H in C 104.7
  formed: C-C in C#CCCC 90.6, C-H in CC=CO 109.4